Distorted molecules, calculated positions (Å) and forces (eV/Å, ±0.009). Atoms in the order of the SMILES, hydrogens last

# O=C[C@@H](/C=C/[C@@H]1CO1)[N+](=O)[O-]

Energy above the relaxed shape: 0.552 eV

18
positions, forces
O -0.495 -0.755 3.036 0.023 0.032 0.051
C -0.999 -1.249 2.066 -0.031 -0.045 -0.043
C -1.391 -0.399 0.858 0.028 -0.221 -0.083
C -0.295 -0.421 -0.158 0.651 -3.219 -1.664
C 0.448 0.654 -0.417 0.101 -0.228 -0.138
C 1.584 0.631 -1.352 0.014 0.013 -0.021
C 2.733 1.518 -1.145 0.016 -0.012 -0.022
O 1.758 1.813 -2.141 0.000 0.015 0.009
N -2.642 -0.984 0.268 0.010 -0.073 -0.025
O -2.558 -2.131 -0.148 -0.034 0.030 0.029
O -3.644 -0.294 0.267 -0.012 0.026 0.003
H -1.180 -2.331 1.967 0.007 0.008 -0.007
H -1.634 0.607 1.185 0.021 0.029 -0.028
H -0.068 -1.560 -0.742 -0.729 3.642 1.886
H 0.244 1.602 0.067 -0.040 -0.015 0.019
H 1.741 -0.294 -1.895 -0.013 0.005 0.022
H 3.702 1.218 -1.523 -0.018 0.007 0.008
H 2.734 2.185 -0.293 0.005 0.007 0.007

Bond to hydrogen, length, relaxed length, force on H away from its neighbour:
C2–H12 1.101 1.101 -0.008
C3–H13 1.085 1.085 0.014
C4–H14 1.300 1.083 -4.166
C5–H15 1.084 1.084 0.003
C6–H16 1.084 1.084 -0.017
C7–H17 1.083 1.083 -0.021
C7–H18 1.082 1.082 0.010

# C#CCN1C=CCC1

Energy above the relaxed shape: 3.556 eV

17
positions, forces
C -2.242 1.774 1.032 -6.836 20.233 14.637
C -1.915 0.961 0.439 5.594 -19.962 -14.733
C -1.722 -0.358 -0.441 -1.961 1.632 4.805
N -0.415 -0.677 -0.449 7.091 -1.121 1.372
C 0.241 -1.158 0.788 1.433 2.876 -3.818
C 1.530 -0.834 0.870 2.358 -1.276 0.425
C 2.044 -0.140 -0.420 -4.965 -2.394 0.834
C 0.604 0.367 -0.942 1.294 -3.373 -2.149
H -2.442 2.685 1.677 0.248 -1.974 -1.364
H -1.947 -0.225 -1.438 -1.705 0.468 -1.860
H -2.252 -1.210 0.124 0.183 1.417 -1.322
H -0.225 -1.658 1.508 -2.477 -2.016 2.562
H 2.270 -1.192 1.710 -1.782 0.728 -1.744
H 2.497 0.659 -0.068 2.847 3.856 0.948
H 2.642 -0.748 -1.088 -0.223 -0.074 -0.097
H 0.394 1.377 -0.722 -0.457 0.999 1.030
H 0.699 0.318 -2.049 -0.643 -0.021 0.475

Bond to hydrogen, length, relaxed length, force on H away from its neighbour:
C1–H9 1.134 1.062 -2.405
C3–H10 1.031 1.089 2.232
C3–H11 1.152 1.089 -1.781
C5–H12 0.993 1.079 4.036
C6–H13 1.175 1.077 -2.590
C7–H14 0.984 1.088 4.783
C7–H15 1.083 1.094 -0.022
C8–H16 1.055 1.098 1.262
C8–H17 1.112 1.088 -0.527